## Conformers of CC(=O)N[C@@H]1CCN(S(C)(=O)=O)C(=O)C1 (computed, isolated molecules, atoms numbered as in the SMILES, hydrogens last, machine-learned potential, ±0.004 eV)

| conformer | shape | energy above the lowest (eV) |
| --- | --- | --- |
| 1 | C1-C2-N4-C5 -177°; C2-N4-C5-C6 -76°; C7-N8-S9-C10 132° | 0.000 |
| 2 | C1-C2-N4-C5 179°; C2-N4-C5-C6 -78°; C7-N8-S9-C10 110° | 0.020 |
| 3 | C1-C2-N4-C5 -173°; C2-N4-C5-C6 -74°; C7-N8-S9-C10 -106° | 0.026 |
| 4 | C1-C2-N4-C5 180°; C2-N4-C5-C6 -75°; C7-N8-S9-C10 -133° | 0.030 |
| 5 | C1-C2-N4-C5 -177°; C2-N4-C5-C6 -160°; C7-N8-S9-C10 134° | 0.049 |